## Conformers, calculated (isolated molecules, atoms numbered as in the SMILES, hydrogens last, from a machine-learned potential, ±0.4 kJ/mol)

### NCOC(=O)[C@H](O)CN

conformer: shape | ΔE (kJ/mol)
- 1: H10-N1-C2-O3 -59°; N1-C2-O3-C4 -72°; C2-O3-C4-O5 -1°; O3-C4-C6-O7 178°; C4-C6-O7-H15 6°; hydrogen bond O7-H···O5 2.05 Å | 0.0
- 2: H10-N1-C2-O3 62°; N1-C2-O3-C4 177°; C2-O3-C4-O5 1°; O3-C4-C6-O7 -175°; C4-C6-O7-H15 -5°; hydrogen bond O7-H···O5 2.05 Å | 7.5
- 3: H10-N1-C2-O3 61°; N1-C2-O3-C4 180°; C2-O3-C4-O5 1°; O3-C4-C6-O7 -8°; C4-C6-O7-H15 -78°; hydrogen bond O7-H···N9 2.26 Å | 13.6
- 4: H10-N1-C2-O3 62°; N1-C2-O3-C4 180°; C2-O3-C4-O5 0°; O3-C4-C6-O7 -23°; C4-C6-O7-H15 32° | 15.3
- 5: H10-N1-C2-O3 62°; N1-C2-O3-C4 -178°; C2-O3-C4-O5 0°; O3-C4-C6-O7 17°; C4-C6-O7-H15 -26° | 19.3

### NCOC(=O)[C@H](O)CO

- 1: H10-N1-C2-O3 61°; N1-C2-O3-C4 177°; C2-O3-C4-O5 2°; O3-C4-C6-O7 177°; C4-C6-O7-H15 8°; hydrogen bond O7-H···O5 2.03 Å | 0.0
- 2: H10-N1-C2-O3 62°; N1-C2-O3-C4 179°; C2-O3-C4-O5 0°; O3-C4-C6-O7 -176°; C4-C6-O7-H15 -6°; hydrogen bond O7-H···O5 2.05 Å | 3.9
- 3: H10-N1-C2-O3 -64°; N1-C2-O3-C4 177°; C2-O3-C4-O5 0°; O3-C4-C6-O7 174°; C4-C6-O7-H15 7°; hydrogen bond O7-H···O5 2.05 Å | 9.5
- 4: H10-N1-C2-O3 63°; N1-C2-O3-C4 -176°; C2-O3-C4-O5 -1°; O3-C4-C6-O7 -2°; C4-C6-O7-H15 12° | 11.8